Bond strengths (calculated, isolated molecules, 298.15 K, some bonds left out, machine-learned potential, ±0.02 eV)

**CC(=O)OCOC(=O)OCC(C)C**

| bond | radicals formed | bond dissociation enthalpy (eV) |
| --- | --- | --- |
| C-C | methyl radical ([CH3]) + CC(C)COC(=O)OCO[C]=O | 4.115 |
| C-O | acetyl radical (C[C]=O) + CC(C)COC(=O)OC[O] | 4.150 |
| C-O | CC([O])=O + [CH2]OC(=O)OCC(C)C | 3.885 |
| C-O | [CH2]OC(C)=O + CC(C)COC([O])=O | 3.890 |
| C-O | CC(=O)OC[O] + CC(C)CO[C]=O | 4.256 |
| C-O | CC(=O)OCO[C]=O + CC(C)C[O] | 4.434 |
| C-O | CC(=O)OCOC([O])=O + [CH2]C(C)C | 3.947 |
| C-C | [CH2]OC(=O)OCOC(C)=O + isopropyl radical (C[CH]C) | 3.855 |
| C-C | C[CH]COC(=O)OCOC(C)=O + methyl radical ([CH3]) | 3.852 |
| C-H | [CH2]C(=O)OCOC(=O)OCC(C)C + hydrogen atom ([H]) | 4.252 |
| C-H | CC(=O)O[CH]OC(=O)OCC(C)C + hydrogen atom ([H]) | 4.366 |
| C-H | CC(=O)OCOC(=O)O[CH]C(C)C + hydrogen atom ([H]) | 4.308 |
| C-H | C[C](C)COC(=O)OCOC(C)=O + hydrogen atom ([H]) | 4.191 |
| C-H | [CH2]C(C)COC(=O)OCOC(C)=O + hydrogen atom ([H]) | 4.440 |

**C=CC1CCCC(C=O)C1**

| bond | radicals formed | bond dissociation enthalpy (eV) |
| --- | --- | --- |
| C-C | vinyl radical ([CH]=C) + O=CC1C[CH]CCC1 | 4.329 |
| C-C | C=CC1C[CH]CCC1 + formyl radical ([CH]=O) | 3.589 |
| C-H | [CH]=CC1CCCC(C=O)C1 + hydrogen atom ([H]) | 4.817 |
| C-H | C=[C]C1CCCC(C=O)C1 + hydrogen atom ([H]) | 4.685 |
| C-H | C=C[C]1CCCC(C=O)C1 + hydrogen atom ([H]) | 3.641 |
| C-H | C=CC1[CH]CCC(C=O)C1 + hydrogen atom ([H]) | 4.342 |
| C-H | C=CC1C[CH]CC(C=O)C1 + hydrogen atom ([H]) | 4.292 |
| C-H | C=CC1CC[CH]C(C=O)C1 + hydrogen atom ([H]) | 4.316 |
| C-H | C=CC1CCC[C](C=O)C1 + hydrogen atom ([H]) | 3.753 |
| C-H | C=CC1CCCC([C]=O)C1 + hydrogen atom ([H]) | 3.868 |
| C-H | C=CC1[CH]C(C=O)CCC1 + hydrogen atom ([H]) | 4.333 |

**C#CCNC(=O)COC**

| bond | radicals formed | bond dissociation enthalpy (eV) |
| --- | --- | --- |
| C-C | [C]#C + [CH2]NC(=O)COC | 5.015 |
| C-N | C#C[CH2] + COCC([NH])=O | 3.717 |
| C-N | C#CC[NH] + COC[C]=O | 4.284 |
| C-C | C#CCN[C]=O + [CH2]OC | 3.706 |
| C-O | C#CCNC([CH2])=O + methoxy radical (C[O]) | 3.587 |
| C-O | C#CCNC(=O)C[O] + methyl radical ([CH3]) | 3.632 |
| C-H | [C]#CCNC(=O)COC + hydrogen atom ([H]) | 5.785 |
| C-H | C#C[CH]NC(=O)COC + hydrogen atom ([H]) | 3.548 |
| N-H | C#CC[N]C(=O)COC + hydrogen atom ([H]) | 4.837 |
| C-H | C#CCNC(=O)[CH]OC + hydrogen atom ([H]) | 3.868 |
| C-H | C#CCNC(=O)CO[CH2] + hydrogen atom ([H]) | 4.208 |

**CC(=O)C1CCC(O)CC1C=O**

| bond | radicals formed | bond dissociation enthalpy (eV) |
| --- | --- | --- |
| C-C | methyl radical ([CH3]) + O=[C]C1CCC(O)CC1C=O | 3.745 |
| C-C | acetyl radical (C[C]=O) + O=CC1[CH]CCC(O)C1 | 3.600 |
| C-O | CC(=O)C1CC[CH]CC1C=O + hydroxyl radical ([OH]) | 4.165 |
| C-C | CC(=O)C1[CH]CC(O)CC1 + formyl radical ([CH]=O) | 3.677 |
| C-H | [CH2]C(=O)C1CCC(O)CC1C=O + hydrogen atom ([H]) | 4.194 |
| C-H | CC(=O)[C]1CCC(O)CC1C=O + hydrogen atom ([H]) | 3.859 |
| C-H | CC(=O)C1[CH]CC(O)CC1C=O + hydrogen atom ([H]) | 4.328 |
| C-H | CC(=O)C1C[CH]C(O)CC1C=O + hydrogen atom ([H]) | 4.343 |
| C-H | CC(=O)C1CC[C](O)CC1C=O + hydrogen atom ([H]) | 4.095 |
| O-H | CC(=O)C1CCC([O])CC1C=O + hydrogen atom ([H]) | 4.623 |
| C-H | CC(=O)C1CCC(O)[CH]C1C=O + hydrogen atom ([H]) | 4.346 |
| C-H | CC(=O)C1CCC(O)C[C]1C=O + hydrogen atom ([H]) | 3.813 |
| C-H | CC(=O)C1CCC(O)CC1[C]=O + hydrogen atom ([H]) | 3.920 |

**COC(C)(O)CN**

| bond | radicals formed | bond dissociation enthalpy (eV) |
| --- | --- | --- |
| C-O | methyl radical ([CH3]) + CC([O])(O)CN | 3.697 |
| C-O | methoxy radical (C[O]) + C[C](O)CN | 3.884 |
| C-C | CO[C](O)CN + methyl radical ([CH3]) | 3.856 |
| C-O | CO[C](C)CN + hydroxyl radical ([OH]) | 4.499 |
| C-C | CO[C](C)O + [CH2]N | 3.656 |
| C-N | [CH2]C(C)(O)OC + amino radical ([NH2]) | 3.943 |
| C-H | [CH2]OC(C)(O)CN + hydrogen atom ([H]) | 4.163 |
| C-H | [CH2]C(O)(CN)OC + hydrogen atom ([H]) | 4.461 |
| C-H | COC(C)(O)[CH]N + hydrogen atom ([H]) | 4.114 |
| N-H | COC(C)(O)C[NH] + hydrogen atom ([H]) | 4.427 |

**CC(C)CNc1ccccc1**

| bond | radicals formed | bond dissociation enthalpy (eV) |
| --- | --- | --- |
| C-C | methyl radical ([CH3]) + C[CH]CNc1ccccc1 | 3.872 |
| C-C | isopropyl radical (C[CH]C) + [CH2]Nc1ccccc1 | 3.441 |
| C-N | [CH2]C(C)C + [NH]c1ccccc1 | 3.185 |
| C-N | CC(C)C[NH] + phenyl radical ([c]1ccccc1) | 4.337 |
| C-H | [CH2]C(C)CNc1ccccc1 + hydrogen atom ([H]) | 4.408 |
| C-H | C[C](C)CNc1ccccc1 + hydrogen atom ([H]) | 4.207 |
| C-H | CC(C)[CH]Nc1ccccc1 + hydrogen atom ([H]) | 3.959 |
| N-H | CC(C)C[N]c1ccccc1 + hydrogen atom ([H]) | 3.805 |
| C-H | CC(C)CNc1[c]cccc1 + hydrogen atom ([H]) | 4.868 |
| C-H | CC(C)CNc1c[c]ccc1 + hydrogen atom ([H]) | 4.865 |
| C-H | CC(C)CNc1cc[c]cc1 + hydrogen atom ([H]) | 4.930 |

**CC(C)CC(C)C=O**

| bond | radicals formed | bond dissociation enthalpy (eV) |
| --- | --- | --- |
| C-C | methyl radical ([CH3]) + C[CH]CC(C)C=O | 3.816 |
| C-C | isopropyl radical (C[CH]C) + [CH2]C(C)C=O | 3.797 |
| C-C | [CH2]C(C)C + C[CH]C=O | 3.396 |
| C-C | CC(C)C[CH]C=O + methyl radical ([CH3]) | 3.423 |
| C-C | C[CH]CC(C)C + formyl radical ([CH]=O) | 3.546 |
| C-H | [CH2]C(C)CC(C)C=O + hydrogen atom ([H]) | 4.410 |
| C-H | C[C](C)CC(C)C=O + hydrogen atom ([H]) | 4.198 |
| C-H | CC(C)[CH]C(C)C=O + hydrogen atom ([H]) | 4.286 |
| C-H | C[C](C=O)CC(C)C + hydrogen atom ([H]) | 3.701 |
| C-H | [CH2]C(C=O)CC(C)C + hydrogen atom ([H]) | 4.399 |
| C-H | CC(C)CC(C)[C]=O + hydrogen atom ([H]) | 3.853 |

**C=Cc1cc(C(C)(CC#N)CC(F)F)cc2cc(SC)cnc12**

| bond | radicals formed | bond dissociation enthalpy (eV) |
| --- | --- | --- |
| C-C | vinyl radical ([CH]=C) + CSc1cnc2[c]cc(C(C)(CC#N)CC(F)F)cc2c1 | 5.121 |
| C-C | C=Cc1c[c]cc2cc(SC)cnc12 + C[C](CC#N)CC(F)F | 4.264 |
| C-C | C=Cc1cc([C](CC#N)CC(F)F)cc2cc(SC)cnc12 + methyl radical ([CH3]) | 3.333 |
| C-C | C=Cc1cc([C](C)CC(F)F)cc2cc(SC)cnc12 + [CH2]C#N | 2.909 |
| C-C | [CH2]C(C)(CC(F)F)c1cc(C=C)c2ncc(SC)cc2c1 + [C]#N | 5.217 |
| C-C | C=Cc1cc([C](C)CC#N)cc2cc(SC)cnc12 + [CH2]C(F)F | 3.363 |
| C-C | [CH2]C(C)(CC#N)c1cc(C=C)c2ncc(SC)cc2c1 + F[CH]F | 4.089 |
| C-F | C=Cc1cc(C(C)(CC#N)C[CH]F)cc2cc(SC)cnc12 + fluorine atom ([F]) | 5.213 |
| C-S | C=Cc1cc(C(C)(CC#N)CC(F)F)cc2c[c]cnc12 + C[S] | 3.811 |
| C-S | C=Cc1cc(C(C)(CC#N)CC(F)F)cc2cc([S])cnc12 + methyl radical ([CH3]) | 2.908 |
| C-H | [CH]=Cc1cc(C(C)(CC#N)CC(F)F)cc2cc(SC)cnc12 + hydrogen atom ([H]) | 4.850 |
| C-H | C=[C]c1cc(C(C)(CC#N)CC(F)F)cc2cc(SC)cnc12 + hydrogen atom ([H]) | 4.370 |
| C-H | C=Cc1[c]c(C(C)(CC#N)CC(F)F)cc2cc(SC)cnc12 + hydrogen atom ([H]) | 4.762 |
| C-H | [CH2]C(CC#N)(CC(F)F)c1cc(C=C)c2ncc(SC)cc2c1 + hydrogen atom ([H]) | 4.449 |
| C-H | C=Cc1cc(C(C)([CH]C#N)CC(F)F)cc2cc(SC)cnc12 + hydrogen atom ([H]) | 4.030 |
| C-H | C=Cc1cc(C(C)([CH]C(F)F)CC#N)cc2cc(SC)cnc12 + hydrogen atom ([H]) | 4.422 |
| C-H | C=Cc1cc(C(C)(CC#N)C[C](F)F)cc2cc(SC)cnc12 + hydrogen atom ([H]) | 4.398 |
| C-H | C=Cc1cc(C(C)(CC#N)CC(F)F)[c]c2cc(SC)cnc12 + hydrogen atom ([H]) | 4.835 |
| C-H | C=Cc1cc(C(C)(CC#N)CC(F)F)cc2[c]c(SC)cnc12 + hydrogen atom ([H]) | 4.844 |
| C-H | [CH2]Sc1cnc2c(C=C)cc(C(C)(CC#N)CC(F)F)cc2c1 + hydrogen atom ([H]) | 4.080 |
| C-H | C=Cc1cc(C(C)(CC#N)CC(F)F)cc2cc(SC)[c]nc12 + hydrogen atom ([H]) | 4.595 |